## Molecules in contact (computed, gas phase, best geometry found, against the relaxed molecules far apart, ±0.4 kJ/mol)

pair                                                         binding energy (kJ/mol)  closest contact
CN(C=O)C[SiH3] with dimethyl sulfide (CSC)                   22                       O···H 2.42 Å
methyl isocyanide ([C-]#[N+]C) with trimethylamine (CN(C)C)  20                       H···N 2.39 Å
acetone (CC(C)=O) with cyclopentane (C1CCCC1)                12                       H···H 2.50 Å
N=CCO with trimethylamine (CN(C)C)                           30                       H···N 1.85 Å
O=CC[SiH2]O with hydrogen sulfide (S)                        23                       O···H 2.19 Å
FC(F)CO[SiH3] with acetic acid (CC(=O)O)                     30                       O···H 1.90 Å
CC(CO)CO with fluorobenzene (Fc1ccccc1)                      11                       H···C 2.47 Å
methanethiol (CS) with N-methylacetamide (CNC(C)=O)          22                       H···O 2.34 Å